Effects of one substituent, calculated (isolated molecules, 298.15 K, ±0.5 kcal/mol)

Bond dissociation enthalpy

| substituent | molecule | product | bond dissociation enthalpy (kcal/mol) |
| --- | --- | --- | --- |
| ethynyl | C#CCC(=O)CC(N)=O | C#C[CH2] + NC(=O)C[C]=O | 72.6 |
| chloro | NC(=O)CC(=O)CCl | NC(=O)C[C]=O + [CH2]Cl | 79.9 |
| nitro | NC(=O)CC(=O)C[N+](=O)[O-] | NC(=O)C[C]=O + [CH2][N+](=O)[O-] | 80.3 |
| tert-butyl | CC(C)(C)CC(=O)CC(N)=O | [CH2]C(C)(C)C + NC(=O)C[C]=O | 85.2 |
| ethyl | CCCC(=O)CC(N)=O | [CH2]CC + NC(=O)C[C]=O | 85.6 |

| substituent | molecule | product | bond dissociation enthalpy (kcal/mol) |
| --- | --- | --- | --- |
| carbamoyl | N#Cc1ccc(C(N)=O)s1 | N#Cc1[c]cc(C(N)=O)s1 + [H] | 117.1 |
| methoxycarbonyl | COC(=O)c1ccc(C#N)s1 | COC(=O)c1c[c]c(C#N)s1 + [H] | 117.5 |
| methylsulfonyl | CS(=O)(=O)c1ccc(C#N)s1 | CS(=O)(=O)c1c[c]c(C#N)s1 + [H] | 117.5 |
| nitro | N#Cc1ccc([N+](=O)[O-])s1 | N#Cc1[c]cc([N+](=O)[O-])s1 + [H] | 117.7 |
| cyano | N#Cc1ccc(C#N)s1 | N#Cc1[c]cc(C#N)s1 + [H] | 118.0 |

Deprotonation enthalpy

| substituent | molecule | product | deprotonation enthalpy (kcal/mol) |
| --- | --- | --- | --- |
| nitro | O=C(NO)N[N+](=O)[O-] | O=C([N-][N+](=O)[O-])NO | 320.0 |
| 2-furyl | O=C(NO)Nc1ccco1 | O=C([N-]c1ccco1)NO | 335.5 |
| propynyl | CC#CNC(=O)NO | CC#C[N-]C(=O)NO | 336.7 |
| 4-methylphenyl | Cc1ccc(NC(=O)NO)cc1 | Cc1ccc([N-]C(=O)NO)cc1 | 340.9 |
| H | NC(=O)NO | [NH-]C(=O)NO | 351.3 |